# Reaction enthalpies from bond strengths, computed (isolated molecules, 298.15 K, bond dissociation enthalpies in kcal/mol, machine-learned potential, ±0.6 kcal/mol)

Fc1ccc(N2C=CC=CC2)cc1 + BrBr -> Fc1ccc(Br)cc1 + BrN1C=CC=CC1
Broken: C-N in Fc1ccc(N2C=CC=CC2)cc1 77.9, Br-Br in BrBr 46.0
Formed: C-Br in Fc1ccc(Br)cc1 82.2, N-Br in BrN1C=CC=CC1 24.5
ΔH = 123.9 - 106.7 = 17.2 kcal/mol